Calculated reaction thermochemistry (isolated molecules, 298.15 K, ±2 kJ/mol)

reaction	reaction enthalpy (kJ/mol)	ΔG (kJ/mol)
CSC1COCO1 + ClCl = ClCSC1COCO1 + Cl	-113.7	-111.0
ClC1COCO1 + ClCl = ClC1COC(Cl)O1 + Cl	-141.3	-138.0
ClCC1COCO1 + O = OCC1COCO1 + Cl	21.4	24.0
FC(F)C1COCO1 + C = CC1COCO1 + FCF	25.2	16.4